## Isomers, calculated (gas phase, 298.15 K)

### C18H18O (±0.8 kcal/mol)

isomer	enthalpy above the lowest of these (kcal/mol)
Cc1cccc(CC(=O)c2ccc3c(c2)CCC3)c1	0.0
C#Cc1ccc2cc(CCO)c3c(c2c1)CCCC3	34.5

### C7H7F3O3 (±0.2 kcal/mol)

isomer	enthalpy above the lowest of these (kcal/mol)
O=C(/C=C/OC(F)(F)F)C[C@H]1CO1	0.0
O=C(/C=C\OC(F)(F)F)C[C@H]1CO1	2.2

### C15H24FN3O2 (±0.3 kcal/mol)

isomer	enthalpy above the lowest of these (kcal/mol)
CC(=O)N[C@H](N)c1cncc(OCF)c1[C@@H](C)C(C)(C)C	0.0
CC(=O)N[C@H](N)c1cncc(OCF)c1[C@H](C)C(C)(C)C	1.1

### C6H7F2NO3 (±0.2 kcal/mol)

isomer	enthalpy above the lowest of these (kcal/mol)
CC(=O)O[C@H]1NC(=O)[C@@H]1C(F)F	0.0
CC(=O)O[C@H]1NC(=O)[C@H]1C(F)F	1.7

### C9H15N (±0.2 kcal/mol)

isomer	enthalpy above the lowest of these (kcal/mol)
CC#C/C=C/N(C)CCC	0.0
CC#C/C=C\N(C)CCC	0.9

### C9H15BrO2S (±0.6 kcal/mol)

isomer	enthalpy above the lowest of these (kcal/mol)
COC(=O)[C@H]1CC[C@@H](Br)[C@H](SC)C1	0.0
COC(=O)[C@]1(C)CSCC[C@@H](Br)C1	3.8

### C9H11FO2 (±0.2 kcal/mol)

isomer	enthalpy above the lowest of these (kcal/mol)
C#C[C@]1(C(=O)OC)C[C@@H]1CCF	0.0
C#C[C@]1(C(=O)OC)C[C@H]1CCF	1.4

### C6H6ClNO (±0.19 kcal/mol)

isomer	enthalpy above the lowest of these (kcal/mol)
C#CCC(=O)/N=C/CCl	0.0
C#CCC(=O)/N=C\CCl	0.4